# Conformers of O=C(O)[C@@H]1CCC[C@@H](/C=N\O)CCC1, computed (gas phase, atoms numbered as in the SMILES, hydrogens last, ±0.4 kJ/mol)

conformer	shape	energy above the lowest (kJ/mol)
1	O1-C2-O3-H15 -1°; O1-C2-C4-C5 111°; C7-C8-C9-N10 -73°; C9-N10-O11-H25 -178°	0.0
2	O1-C2-O3-H15 1°; O1-C2-C4-C5 18°; C7-C8-C9-N10 -152°; C9-N10-O11-H25 179°	2.7
3	O1-C2-O3-H15 0°; O1-C2-C4-C5 -120°; C7-C8-C9-N10 -73°; C9-N10-O11-H25 -178°	4.0
4	O1-C2-O3-H15 0°; O1-C2-C4-C5 -97°; C7-C8-C9-N10 -72°; C9-N10-O11-H25 -179°	4.3
5	O1-C2-O3-H15 1°; O1-C2-C4-C5 30°; C7-C8-C9-N10 66°; C9-N10-O11-H25 180°	9.0